Reaction thermochemistry (calculated, isolated molecules, 298.15 K, ±0.6 kcal/mol)

reaction: ΔH (kcal/mol); Gibbs energy of reaction (kcal/mol); log10 K
NCCC(Cl)CN → NCC=CCN + Cl: 17.7; 6.9; -5.1
NCC=CC=O + [H][H] → NCC=CCO: -13.3; -5.1; 3.8
NCCC(Br)CS → NCC=CCS + Br: 18.0; 6.7; -4.9
NCCCP(=O)(O)O → NCC=CP(=O)(O)O + [H][H]: 33.2; 24.6; -18.0
NCCC(O)CBr → NCCC=CBr + O: 14.9; 3.1; -2.3
COC(=O)C=CCCN + O → NCCC=CC(=O)O + CO: 5.0; 3.8; -2.8
NCCC(Br)CC(F)(F)F → NCCC=CC(F)(F)F + Br: 17.1; 5.5; -4.0
NCC(Cl)C=CC(F)F + Cl → NCCC=CC(F)F + ClCl: 29.3; 28.6; -21.0
NCCC1CC=CCC1F → NCCC=CF + C=CC=C: 41.8; 26.9; -19.7
NC(Cl)CC=CON=O + Cl → NCCC=CON=O + ClCl: 35.5; 35.0; -25.6
NCC=CC(=O)O + Br → O=C(O)C=CCBr + N: -3.9; -4.6; 3.4
CNC(=O)CC=CC(=O)O + O → O=C(O)C=CCC(=O)O + CN: 8.8; 7.4; -5.4